Geometry and vibrations of COc1cc2c(c(B(O)O)c1OC(F)(F)F)CCC2, C11H12BF3O4, calculated (gas phase, Å, at the energy minimum)

31
C11H12BF3O4
H -0.172 0.099 -3.734
C 0.952 -0.878 3.149
C -2.024 0.775 -2.745
O -2.939 1.086 1.610
C 1.126 -0.504 -1.245
H -0.196 1.713 3.039
H 1.793 -0.873 -2.011
H -2.868 0.521 -3.384
C 3.699 -1.217 -0.441
C -1.043 0.382 -0.608
H -1.705 1.787 -3.000
H 3.889 -0.496 -1.238
H 3.321 -2.145 -0.873
F -0.336 -1.183 3.317
B -1.595 1.132 1.823
C 1.552 -0.394 0.077
H -3.094 -0.068 -1.034
C -0.649 0.497 0.734
H -1.179 -1.202 -3.109
H 4.619 -1.414 0.097
O 2.796 -0.696 0.516
F 1.549 -1.968 2.683
O 1.122 0.203 2.353
C 0.645 0.079 1.033
H -2.799 1.648 -0.878
C -2.369 0.721 -1.248
C -0.169 -0.119 -1.567
C -0.835 -0.182 -2.916
H -3.413 1.507 2.331
F 1.467 -0.581 4.329
O -1.148 1.769 2.940

Harmonic vibrations (cm^-1): 34, 47, 56, 68, 100, 103, 136, 157, 160, 202, 216, 249, 252, 289, 300, 329, 344, 385, 393, 455, 470, 497, 519, 548, 573, 601, 615, 617, 632, 646, 670, 694, 722, 762, 787, 851, 863, 868, 892, 905, 930, 947, 1019, 1034, 1054, 1060, 1062, 1135, 1157, 1183, 1194, 1208, 1216, 1217, 1242, 1249, 1264, 1292, 1294, 1313, 1331, 1344, 1348, 1394, 1414, 1468, 1481, 1486, 1488, 1507, 1507, 1509, 1517, 1626, 1652, 3023, 3028, 3042, 3053, 3092, 3092, 3112, 3123, 3163, 3209, 3848, 3854
Zero-point energy: 6.310 eV
Entropy at 298.15 K (vibrations below 60 cm^-1 counted as 60): 556.3 J/(mol K)
Rotational constants (GHz): 0.502, 0.337, 0.221